A distorted molecule, calculated positions (Å) and forces (kJ/mol/Å, ±0.9). Atoms in the order of the SMILES, hydrogens last

**Nc1cc(-c2ccco2)on1**

Energy above the relaxed shape: 970.5 kJ/mol

atom x y z Fx Fy Fz
N1 -0.319 2.987 -2.264 39.0 -193.0 -551.6
C2 -0.623 1.710 -1.648 731.8 459.9 -70.4
C3 0.614 1.051 -0.889 -815.4 178.1 -380.3
C4 -0.272 0.353 -0.256 1148.1 -783.1 757.0
C5 0.300 -0.762 0.822 -2573.4 440.1 -85.6
C6 -0.784 -1.556 1.562 1136.1 -63.3 21.8
C7 0.292 -2.640 2.268 189.1 993.5 -889.6
C8 1.505 -2.214 1.661 60.7 -217.7 215.3
O9 1.385 -0.879 0.707 1740.5 -709.2 249.5
O10 -1.448 0.508 -0.267 -753.5 -253.0 294.8
N11 -1.671 1.464 -1.063 -625.8 348.8 -339.2
H12 -1.101 3.283 -2.951 93.8 -45.1 176.9
H13 0.400 2.630 -3.133 -186.4 143.0 298.3
H14 1.563 1.242 -0.970 465.6 47.1 -36.6
H15 -1.764 -1.683 1.584 -389.5 23.9 -20.5
H16 0.000 -3.300 2.884 -126.0 -481.4 414.8
H17 2.551 -2.616 1.819 -134.7 111.6 -54.3